Calculated reaction thermochemistry (gas phase, 298.15 K, ±0.04 eV)

reaction: ΔH (eV)
- CC(=O)Oc1cccc(OCC=O)c1 + chlorine, ClCl → CC(=O)Oc1cc(Cl)cc(OCC=O)c1 + hydrogen chloride, Cl: -1.238
- CC(=O)Oc1cccc(OCCN)c1 + chlorine, ClCl → CC(=O)Oc1cccc(OC(Cl)CN)c1 + hydrogen chloride, Cl: -1.403
- CC(=O)Oc1cccc(OCCl)c1 + chlorine, ClCl → CC(=O)Oc1cccc(OCCl)c1Cl + hydrogen chloride, Cl: -1.114